**Computed geometry and vibrations (gas phase, Å, at the energy minimum)**

O=C(Nc1ccc([N+](=O)[O-])cc1)Nc1ccco1, C11H9N3O4

Harmonic vibrations (cm^-1): 21, 28, 48, 54, 60, 82, 129, 135, 233, 246, 309, 343, 400, 422, 426, 441, 478, 505, 532, 551, 566, 619, 638, 666, 698, 734, 758, 762, 766, 815, 834, 843, 862, 878, 891, 896, 898, 961, 977, 1004, 1018, 1031, 1038, 1106, 1130, 1138, 1185, 1200, 1231, 1266, 1278, 1302, 1333, 1359, 1384, 1410, 1442, 1456, 1539, 1546, 1570, 1597, 1651, 1661, 1663, 1790, 3178, 3231, 3236, 3261, 3262, 3272, 3293, 3599, 3614
Zero-point energy: 519.1 kJ/mol
Entropy at 298.15 K (vibrations below 60 cm^-1 counted as 60): 525.7 J/(mol K)
Rotational constants (GHz): 1.091, 0.172, 0.154

27
C11H9N3O4
O -0.700 -2.429 1.396
C -0.628 -1.935 0.293
N -0.112 -0.696 0.007
C 0.408 0.237 0.905
C 0.486 0.024 2.285
C 1.018 1.015 3.098
C 1.464 2.200 2.537
N 2.018 3.239 3.404
O 2.396 4.276 2.875
O 2.070 3.011 4.604
C 1.396 2.429 1.171
C 0.867 1.443 0.360
N -1.056 -2.631 -0.834
C -1.277 -2.058 -2.076
C -0.469 -1.874 -3.151
C -1.250 -1.172 -4.123
C -2.471 -0.991 -3.562
O -2.510 -1.514 -2.310
H -0.098 -0.431 -0.964
H 0.135 -0.902 2.704
H 1.087 0.874 4.165
H 1.751 3.363 0.765
H 0.803 1.605 -0.708
H -1.549 -3.476 -0.594
H 0.548 -2.214 -3.232
H -0.948 -0.857 -5.106
H -3.379 -0.535 -3.908

CC(=O)[C@@H](O)Cc1ccc(Cl)cc1, C10H11ClO2

Harmonic vibrations (cm^-1): 28, 44, 80, 97, 121, 149, 207, 259, 303, 330, 361, 390, 417, 425, 458, 484, 525, 598, 632, 643, 684, 740, 776, 826, 846, 868, 901, 965, 987, 992, 1006, 1036, 1046, 1115, 1121, 1136, 1198, 1205, 1220, 1237, 1276, 1313, 1333, 1341, 1383, 1395, 1437, 1452, 1473, 1487, 1488, 1532, 1619, 1647, 1769, 2987, 3050, 3052, 3099, 3127, 3162, 3171, 3204, 3212, 3218, 3689
Zero-point energy: 498.7 kJ/mol
Entropy at 298.15 K (vibrations below 60 cm^-1 counted as 60): 468.4 J/(mol K)
Rotational constants (GHz): 1.403, 0.358, 0.343

24
C10H11ClO2
C -0.865 1.380 -2.255
C 0.518 1.217 -1.695
O 1.150 2.148 -1.243
C 1.146 -0.168 -1.705
O 2.431 -0.108 -1.153
C 0.285 -1.207 -0.970
C -0.061 -0.829 0.444
C -1.378 -0.539 0.800
C -1.714 -0.175 2.100
C -0.713 -0.103 3.056
Cl -1.115 0.341 4.681
C 0.606 -0.395 2.734
C 0.924 -0.759 1.432
H -1.583 1.201 -1.453
H -0.993 2.397 -2.612
H -1.063 0.668 -3.053
H 1.210 -0.475 -2.757
H 2.571 0.823 -0.926
H 0.853 -2.138 -0.984
H -0.629 -1.379 -1.541
H -2.162 -0.613 0.057
H -2.736 0.043 2.371
H 1.369 -0.342 3.496
H 1.948 -0.988 1.175

O=C(CCCO)OC(=O)CB(O)O, C6H11BO6

Harmonic vibrations (cm^-1): 16, 27, 30, 50, 76, 84, 145, 154, 193, 236, 271, 294, 347, 355, 416, 431, 487, 489, 545, 600, 626, 687, 744, 753, 770, 822, 869, 881, 885, 927, 973, 1029, 1036, 1077, 1098, 1108, 1122, 1148, 1174, 1179, 1236, 1304, 1326, 1358, 1386, 1392, 1395, 1427, 1444, 1467, 1480, 1487, 1521, 1764, 1874, 3033, 3037, 3043, 3072, 3086, 3111, 3135, 3146, 3726, 3844, 3853
Zero-point energy: 491.1 kJ/mol
Entropy at 298.15 K (vibrations below 60 cm^-1 counted as 60): 506.6 J/(mol K)
Rotational constants (GHz): 1.794, 0.335, 0.320

24
C6H11BO6
O -1.475 -1.887 -0.209
C -0.980 -1.028 -0.861
C -0.191 -1.154 -2.125
C 1.274 -0.777 -1.889
C 2.006 -1.802 -1.039
O 2.046 -3.079 -1.659
O -1.138 0.334 -0.499
C -0.687 0.709 0.724
O 0.060 0.016 1.372
C -1.162 2.068 1.120
B -1.358 2.248 2.688
O -0.784 1.430 3.599
O -2.115 3.301 3.093
H -0.268 -2.181 -2.471
H -0.634 -0.485 -2.863
H 1.339 0.202 -1.410
H 1.771 -0.688 -2.857
H 3.015 -1.446 -0.816
H 1.490 -1.947 -0.090
H 2.655 -3.036 -2.398
H -2.049 2.345 0.557
H -0.377 2.770 0.821
H -0.279 0.731 3.163
H -2.160 3.354 4.051

CS/C=C/[C@@H]1C[C@@H]1c1ccc(N)cc1, C12H15NS

Harmonic vibrations (cm^-1): 26, 28, 41, 96, 104, 131, 161, 189, 199, 262, 273, 340, 352, 358, 405, 417, 422, 490, 521, 590, 637, 652, 705, 734, 746, 815, 821, 830, 834, 847, 853, 878, 924, 954, 969, 973, 976, 996, 1008, 1033, 1067, 1076, 1096, 1129, 1143, 1176, 1193, 1198, 1244, 1263, 1303, 1314, 1320, 1353, 1356, 1388, 1408, 1463, 1476, 1491, 1493, 1562, 1629, 1658, 1666, 1675, 3046, 3133, 3137, 3141, 3143, 3148, 3156, 3167, 3168, 3168, 3184, 3187, 3234, 3565, 3666
Zero-point energy: 633.9 kJ/mol
Entropy at 298.15 K (vibrations below 60 cm^-1 counted as 60): 503.9 J/(mol K)
Rotational constants (GHz): 0.888, 0.311, 0.250

29
C12H15NS
C 2.618 -1.969 3.972
S 2.205 -0.706 2.754
C 0.573 -1.200 2.355
C 0.106 -1.202 1.102
C -1.300 -1.463 0.760
C -1.635 -2.095 -0.571
C -1.966 -0.654 -0.342
C -1.212 0.427 -1.036
C -0.816 0.313 -2.366
C -0.115 1.332 -3.002
C 0.212 2.500 -2.314
N 0.871 3.550 -2.960
C -0.183 2.623 -0.980
C -0.882 1.601 -0.357
H 2.668 -2.953 3.511
H 1.888 -1.973 4.779
H 3.592 -1.711 4.380
H -0.078 -1.427 3.194
H 0.783 -0.971 0.287
H -1.934 -1.729 1.595
H -0.800 -2.313 -1.221
H -2.439 -2.814 -0.601
H -3.012 -0.437 -0.157
H -1.057 -0.587 -2.916
H 0.181 1.219 -4.037
H 1.390 4.150 -2.341
H 1.438 3.260 -3.740
H 0.067 3.522 -0.430
H -1.162 1.707 0.684

CS/C=C\[C@@H]1C[C@@H]1c1ccc(N)cc1, C12H15NS

Harmonic vibrations (cm^-1): 17, 29, 38, 65, 106, 140, 170, 174, 236, 269, 282, 286, 358, 376, 417, 459, 482, 516, 575, 606, 647, 654, 700, 728, 735, 760, 761, 830, 832, 845, 850, 877, 923, 949, 954, 973, 977, 998, 1002, 1033, 1066, 1076, 1096, 1133, 1142, 1148, 1193, 1198, 1243, 1267, 1302, 1319, 1331, 1352, 1358, 1402, 1420, 1463, 1477, 1492, 1494, 1562, 1629, 1657, 1660, 1675, 3047, 3137, 3138, 3142, 3150, 3153, 3167, 3167, 3170, 3176, 3184, 3186, 3231, 3563, 3665
Zero-point energy: 634.4 kJ/mol
Entropy at 298.15 K (vibrations below 60 cm^-1 counted as 60): 503.3 J/(mol K)
Rotational constants (GHz): 1.200, 0.275, 0.239

29
C12H15NS
C 1.919 4.817 1.010
S 0.957 3.393 1.553
C 1.328 2.289 0.244
C 1.315 0.954 0.357
C 1.067 0.212 1.600
C 1.585 -1.201 1.726
C 0.112 -0.974 1.591
C -0.611 -1.348 0.343
C -0.357 -2.543 -0.323
C -1.054 -2.892 -1.474
C -2.033 -2.044 -1.991
N -2.696 -2.359 -3.182
C -2.292 -0.841 -1.330
C -1.591 -0.503 -0.183
H 1.702 5.628 1.700
H 1.621 5.116 0.008
H 2.983 4.598 1.034
H 1.514 2.753 -0.717
H 1.476 0.373 -0.544
H 1.060 0.809 2.501
H 2.103 -1.598 0.864
H 1.977 -1.514 2.681
H -0.463 -1.080 2.502
H 0.397 -3.216 0.065
H -0.835 -3.825 -1.978
H -3.602 -1.929 -3.269
H -2.748 -3.346 -3.370
H -3.040 -0.165 -1.726
H -1.796 0.439 0.309

CS/C=C\[C@@H]1C[C@H]1c1ccc(N)cc1, C12H15NS

Harmonic vibrations (cm^-1): 14, 21, 30, 73, 88, 131, 160, 182, 214, 267, 269, 310, 346, 374, 416, 442, 475, 515, 551, 591, 642, 651, 691, 724, 736, 758, 766, 830, 834, 849, 876, 913, 939, 943, 960, 974, 976, 978, 1003, 1034, 1064, 1093, 1104, 1112, 1142, 1146, 1195, 1212, 1245, 1260, 1303, 1309, 1318, 1352, 1356, 1381, 1437, 1462, 1478, 1492, 1496, 1562, 1629, 1656, 1660, 1674, 3048, 3134, 3138, 3138, 3145, 3151, 3162, 3165, 3166, 3174, 3181, 3184, 3231, 3563, 3665
Zero-point energy: 633.6 kJ/mol
Entropy at 298.15 K (vibrations below 60 cm^-1 counted as 60): 506.4 J/(mol K)
Rotational constants (GHz): 1.204, 0.262, 0.221

29
C12H15NS
C -4.073 -2.866 -1.778
S -2.596 -2.004 -1.213
C -3.292 -0.425 -0.908
C -2.715 0.507 -0.140
C -1.457 0.329 0.599
C -1.140 1.234 1.765
C -0.371 1.377 0.486
C 1.055 0.952 0.412
C 1.477 0.005 -0.520
C 2.812 -0.367 -0.614
C 3.767 0.205 0.228
N 5.102 -0.210 0.179
C 3.351 1.149 1.168
C 2.014 1.513 1.254
H -4.501 -2.363 -2.642
H -3.763 -3.866 -2.071
H -4.810 -2.938 -0.983
H -4.217 -0.215 -1.430
H -3.199 1.475 -0.070
H -1.103 -0.690 0.682
H -1.866 1.995 2.013
H -0.628 0.792 2.607
H -0.634 2.235 -0.121
H 0.750 -0.452 -1.179
H 3.116 -1.111 -1.339
H 5.757 0.484 0.499
H 5.381 -0.584 -0.713
H 4.078 1.592 1.837
H 1.708 2.245 1.991